Bond strengths (calculated, gas phase, 298.15 K, ±0.5 kcal/mol)

COP(=O)(CCl)OC:

bond: radicals formed; bond dissociation enthalpy (kcal/mol)
- C-O: [CH3] + COP([O])(=O)CCl; 91.3
- O-P: C[O] + CO[P](=O)CCl; 110.4
- C-P: CO[P](=O)OC + [CH2]Cl; 86.2
- C-Cl: [CH2]P(=O)(OC)OC + [Cl]; 80.6
- C-H: [CH2]OP(=O)(CCl)OC + [H]; 99.8
- C-H: COP(=O)([CH]Cl)OC + [H]; 96.0

COP(=O)(CF)OC:

- C-O: [CH3] + COP([O])(=O)CF; 91.3
- O-P: C[O] + CO[P](=O)CF; 109.7
- C-P: CO[P](=O)OC + [CH2]F; 86.1
- C-F: [CH2]P(=O)(OC)OC + [F]; 105.4
- C-H: [CH2]OP(=O)(CF)OC + [H]; 99.8
- C-H: COP(=O)([CH]F)OC + [H]; 97.0